**Tautomeric equilibria (calculated, isolated molecules, 298.15 K, ±0.4 kcal/mol)**

tautomer A	tautomer B	ΔH (A to B) (kcal/mol)	ΔG (A to B) (kcal/mol)
CSN1CC(O)C=C1O	CSN1CC(O)CC1=O	-20.0	-20.5
CSN1CC(S)C=C1O	CSN1CC(S)CC1=O	-20.8	-21.2
CSN1CCC=C1O	CSN1CCCC1=O	-24.2	-24.3
N#CC1C=C(O)N(F)C1	N#CC1CC(=O)N(F)C1	-14.9	-14.8
N#CC1C=C(O)N(N)C1	N#CC1CC(=O)N(N)C1	-22.6	-23.3
N#CC1CN=C(O)C1	N#CC1CNC(=O)C1	-10.3	-10.4
N#CC1C=C(O)NC1	N#CC1CNC(=O)C1	-25.0	-25.0